Computed geometry (gas phase, Å, at the energy minimum):

25
C11H9FO4
H 0.138 -3.616 -1.782
C -1.636 -2.371 -2.153
C -0.553 -2.931 -1.265
O -2.463 -0.704 -0.510
H -0.354 3.081 0.765
H -1.779 1.120 1.175
H 1.896 4.130 0.952
C -2.767 -1.649 -1.462
C 2.869 2.252 1.246
C -1.248 -0.056 -0.486
H -1.069 -0.431 1.564
O -0.572 0.106 -1.458
C 1.769 3.061 1.033
C -0.972 0.435 0.909
H 3.651 0.284 1.529
O -3.915 -1.905 -1.656
C 0.518 2.462 0.932
H 1.403 -0.776 1.335
H -1.149 -1.701 -2.862
C 2.765 0.877 1.360
C 1.506 0.298 1.255
H -2.084 -3.187 -2.719
O -0.409 -2.680 -0.094
C 0.374 1.082 1.042
F 4.081 2.820 1.351

Structure: O=CCC(=O)OC(=O)Cc1ccc(F)cc1

21
C8H9NO3
H 0.855 -3.776 -0.937
C 1.167 0.810 -2.085
C -0.483 -0.736 1.011
C 0.207 -0.666 -0.193
O 0.679 -1.780 -0.843
C -0.019 1.730 -0.147
H 1.414 -1.062 -2.226
C -0.711 1.673 1.059
H -0.675 -1.686 1.483
H -1.213 3.636 1.097
H 0.872 -3.130 0.718
O 1.634 -0.264 -2.732
H -1.462 0.348 2.572
H -0.660 -3.221 -0.192
H -1.925 2.733 2.292
O 1.325 1.913 -2.537
C -0.935 0.423 1.630
C 0.444 0.583 -0.785
C 0.414 -3.048 -0.267
H 0.183 2.676 -0.629
N -1.111 2.844 1.710

Structure: COc1ccc(N)cc1C(=O)O

47
C15H26N2OS3
H 2.443 1.079 3.325
S -1.670 -1.970 1.985
C 1.229 -0.047 0.242
H 3.315 0.036 2.214
H 0.529 1.201 1.844
H -2.434 -3.747 0.620
C 3.090 2.058 1.533
C -1.351 0.042 0.064
N -2.116 -2.213 -0.740
C -3.661 -0.343 -1.035
H -3.626 -2.452 0.671
H -2.899 0.037 1.573
C 2.550 -0.506 -2.330
H -3.326 2.016 0.701
C 2.105 -1.675 -1.467
O -0.061 -0.511 -0.188
C -2.199 -0.766 -0.954
H 1.698 -2.092 0.626
H 2.778 -2.519 -1.625
H 2.375 2.881 1.609
H -1.308 0.351 2.226
H -1.146 -2.480 -0.860
N 1.706 0.659 -2.057
H -0.976 1.689 -1.236
C 2.097 -1.286 0.009
H 2.439 -0.751 -3.386
H 1.957 1.430 -2.660
C -1.848 -0.241 1.493
S -3.862 1.373 -1.549
H 1.105 -1.982 -1.773
C -2.566 -2.670 0.550
H 3.117 -1.078 0.330
H -4.190 -0.494 -0.095
H -2.795 3.180 -0.501
C -1.426 1.539 -0.253
H 1.064 1.952 -0.585
H -4.152 -0.954 -1.791
H -1.744 -0.572 -1.927
C 1.230 0.373 1.713
H 4.039 2.402 1.942
C 2.575 0.834 2.269
H -0.834 2.093 0.480
C 1.718 1.089 -0.684
H 0.855 -0.471 2.293
C -2.836 2.117 -0.267
S 3.403 1.691 -0.206
H 3.611 -0.299 -2.142

Structure: C1CN[C@@H]2SCCC[C@]2(O[C@@]23CCSC[C@@H]2NCSC3)C1